Proton affinities, calculated (isolated molecules, 298.15 K, machine-learned potential, ±2 kJ/mol)

**CS(=O)(=O)CCl**

| ion formed | atom | proton affinity (kJ/mol) |
| --- | --- | --- |
| CS(=O)(=[OH+])CCl | O | 776.3 |

**CS(=O)(=O)COC(F)(F)F**

| ion formed | atom | proton affinity (kJ/mol) |
| --- | --- | --- |
| CS(=O)(=[OH+])COC(F)(F)F | O | 772.3 |

**CS(=O)(=O)CS(C)(=O)=O**

| ion formed | atom | proton affinity (kJ/mol) |
| --- | --- | --- |
| CS(=O)(=O)CS(C)(=O)=[OH+] | O | 799.3 |

**CS(=O)(=O)C[SiH3]**

| ion formed | atom | proton affinity (kJ/mol) |
| --- | --- | --- |
| CS(=O)(=[OH+])C[SiH3] | O | 813.8 |

**CS(=O)(=O)Cc1ccc(C(F)(F)F)cc1**

| ion formed | atom | proton affinity (kJ/mol) |
| --- | --- | --- |
| CS(=O)(=[OH+])Cc1ccc(C(F)(F)F)cc1 | O | 806.8 |

**CS(=O)(=O)Cc1ccc(Cl)cc1**

| ion formed | atom | proton affinity (kJ/mol) |
| --- | --- | --- |
| CS(=O)(=[OH+])Cc1ccc(Cl)cc1 | O | 817.7 |